Computed bond lengths and angles (isolated molecules, atoms numbered as in the SMILES, hydrogens last):

c1cnnc(OC[C@H]2CC[C@@H]3CCN[C@H]3CC2)c1

| bond | length (Å) |
| --- | --- |
| C1:C2 | 1.403 |
| C2:N3 | 1.320 |
| N3:N4 | 1.343 |
| N4:C5 | 1.320 |
| C5-O6 | 1.341 |
| O6-C7 | 1.438 |
| C7-C8 | 1.521 |
| C8-C9 | 1.532 |
| C9-C10 | 1.527 |
| C10-C11 | 1.524 |
| C11-C12 | 1.548 |
| C12-C13 | 1.530 |
| C13-N14 | 1.460 |
| N14-C15 | 1.463 |
| C15-C16 | 1.520 |
| C16-C17 | 1.531 |
| C5:C18 | 1.406 |
| C18:C1 | 1.367 |
| C17-C8 | 1.535 |
| C15-C11 | 1.536 |

| angle | value (degrees) |
| --- | --- |
| C2-C1-C18 | 117.5 |
| C1-C2-N3 | 123.4 |
| C2-N3-N4 | 119.4 |
| N3-N4-C5 | 119.5 |
| N4-C5-O6 | 119.8 |
| N4-C5-C18 | 123.9 |
| O6-C5-C18 | 116.4 |
| C5-O6-C7 | 117.3 |
| O6-C7-C8 | 112.4 |
| C7-C8-C9 | 107.5 |
| C7-C8-C17 | 110.0 |
| C9-C8-C17 | 112.3 |
| C8-C9-C10 | 116.5 |
| C9-C10-C11 | 115.6 |

c1cnnc(OC[C@H]2CC[C@@H]3CCN[C@@H]3CC2)c1

| bond | length (Å) |
| --- | --- |
| C1:C2 | 1.404 |
| C2:N3 | 1.320 |
| N3:N4 | 1.344 |
| N4:C5 | 1.320 |
| C5-O6 | 1.339 |
| O6-C7 | 1.436 |
| C7-C8 | 1.515 |
| C8-C9 | 1.527 |
| C9-C10 | 1.528 |
| C10-C11 | 1.525 |
| C11-C12 | 1.543 |
| C12-C13 | 1.520 |
| C13-N14 | 1.458 |
| N14-C15 | 1.465 |
| C15-C16 | 1.518 |
| C16-C17 | 1.528 |
| C5:C18 | 1.406 |
| C18:C1 | 1.366 |
| C17-C8 | 1.526 |
| C15-C11 | 1.554 |

| angle | value (degrees) |
| --- | --- |
| C2-C1-C18 | 117.5 |
| C1-C2-N3 | 123.5 |
| C2-N3-N4 | 119.4 |
| N3-N4-C5 | 119.3 |
| N4-C5-O6 | 119.4 |
| N4-C5-C18 | 124.0 |
| O6-C5-C18 | 116.6 |
| C5-O6-C7 | 116.9 |
| O6-C7-C8 | 107.8 |
| C7-C8-C9 | 108.1 |
| C7-C8-C17 | 110.9 |
| C9-C8-C17 | 114.2 |
| C8-C9-C10 | 115.7 |
| C9-C10-C11 | 115.2 |

c1cnnc(OCC2CCCCC2)c1

| bond | length (Å) |
| --- | --- |
| C1:C2 | 1.404 |
| C2:N3 | 1.320 |
| N3:N4 | 1.343 |
| N4:C5 | 1.320 |
| C5-O6 | 1.340 |
| O6-C7 | 1.436 |
| C7-C8 | 1.511 |
| C8-C9 | 1.528 |
| C9-C10 | 1.525 |
| C10-C11 | 1.525 |
| C11-C12 | 1.525 |
| C12-C13 | 1.525 |
| C5:C14 | 1.406 |
| C14:C1 | 1.366 |
| C13-C8 | 1.527 |

| angle | value (degrees) |
| --- | --- |
| C2-C1-C14 | 117.5 |
| C1-C2-N3 | 123.5 |
| C2-N3-N4 | 119.4 |
| N3-N4-C5 | 119.3 |
| N4-C5-O6 | 119.4 |
| N4-C5-C14 | 124.0 |
| O6-C5-C14 | 116.6 |
| C5-O6-C7 | 116.9 |
| O6-C7-C8 | 107.7 |
| C7-C8-C9 | 109.6 |
| C7-C8-C13 | 112.0 |
| C9-C8-C13 | 110.4 |
| C8-C9-C10 | 111.4 |
| C9-C10-C11 | 111.2 |

c1cnnc(OC[C@H]2O[C@H]3CCCC[C@H]3S2)c1

| bond | length (Å) |
| --- | --- |
| C1:C2 | 1.402 |
| C2:N3 | 1.321 |
| N3:N4 | 1.341 |
| N4:C5 | 1.318 |
| C5-O6 | 1.347 |
| O6-C7 | 1.432 |
| C7-C8 | 1.514 |
| C8-O9 | 1.406 |
| O9-C10 | 1.424 |
| C10-C11 | 1.517 |
| C11-C12 | 1.524 |
| C12-C13 | 1.524 |
| C13-C14 | 1.525 |
| C14-C15 | 1.526 |
| C15-S16 | 1.816 |
| C5:C17 | 1.404 |
| C17:C1 | 1.367 |
| S16-C8 | 1.842 |
| C15-C10 | 1.527 |

| angle | value (degrees) |
| --- | --- |
| C2-C1-C17 | 117.5 |
| C1-C2-N3 | 123.3 |
| C2-N3-N4 | 119.4 |
| N3-N4-C5 | 119.5 |
| N4-C5-O6 | 120.2 |
| N4-C5-C17 | 123.8 |
| O6-C5-C17 | 116.0 |
| C5-O6-C7 | 117.9 |
| O6-C7-C8 | 109.6 |
| C7-C8-O9 | 109.1 |
| C7-C8-S16 | 110.4 |
| O9-C8-S16 | 108.3 |
| C8-O9-C10 | 111.2 |
| O9-C10-C11 | 108.8 |

c1cnnc(OCc2cnn[nH]2)c1

| bond | length (Å) |
| --- | --- |
| C1:C2 | 1.405 |
| C2:N3 | 1.318 |
| N3:N4 | 1.345 |
| N4:C5 | 1.318 |
| C5-O6 | 1.341 |
| O6-C7 | 1.440 |
| C7-C8 | 1.485 |
| C8:C9 | 1.373 |
| C9:N10 | 1.359 |
| N10:N11 | 1.306 |
| N11:N12 | 1.334 |
| C5:C13 | 1.406 |
| C13:C1 | 1.366 |
| N12:C8 | 1.352 |

| angle | value (degrees) |
| --- | --- |
| C2-C1-C13 | 117.7 |
| C1-C2-N3 | 123.4 |
| C2-N3-N4 | 119.1 |
| N3-N4-C5 | 119.7 |
| N4-C5-O6 | 119.7 |
| N4-C5-C13 | 123.8 |
| O6-C5-C13 | 116.5 |
| C5-O6-C7 | 117.4 |
| O6-C7-C8 | 113.6 |
| C7-C8-C9 | 131.9 |
| C7-C8-N12 | 124.8 |
| C9-C8-N12 | 103.3 |
| C8-C9-N10 | 109.0 |
| C9-N10-N11 | 108.6 |

c1cnnc(SC[C@H](Cc2c[nH]cn2)[C@]23CCCC[C@H]2CCC3)c1

| bond | length (Å) |
| --- | --- |
| C1:C2 | 1.400 |
| C2:N3 | 1.323 |
| N3:N4 | 1.340 |
| N4:C5 | 1.329 |
| C5-S6 | 1.752 |
| S6-C7 | 1.809 |
| C7-C8 | 1.533 |
| C8-C9 | 1.541 |
| C9-C10 | 1.494 |
| C10:C11 | 1.370 |
| C11:N12 | 1.376 |
| N12:C13 | 1.357 |
| C13:N14 | 1.312 |
| C8-C15 | 1.552 |
| C15-C16 | 1.541 |
| C16-C17 | 1.526 |
| C17-C18 | 1.523 |
| C18-C19 | 1.526 |
| C19-C20 | 1.528 |
| C20-C21 | 1.539 |
| C21-C22 | 1.543 |
| C22-C23 | 1.538 |
| C5:C24 | 1.407 |
| C24:C1 | 1.369 |
| N14:C10 | 1.379 |
| C20-C15 | 1.547 |
| C23-C15 | 1.538 |

| angle | value (degrees) |
| --- | --- |
| C2-C1-C24 | 117.4 |
| C1-C2-N3 | 123.4 |
| C2-N3-N4 | 119.5 |
| N3-N4-C5 | 119.7 |
| N4-C5-S6 | 119.2 |
| N4-C5-C24 | 123.1 |
| S6-C5-C24 | 117.7 |
| C5-S6-C7 | 101.7 |
| S6-C7-C8 | 113.9 |
| C7-C8-C9 | 109.1 |
| C7-C8-C15 | 109.9 |
| C9-C8-C15 | 114.7 |
| C8-C9-C10 | 114.5 |
| C9-C10-C11 | 128.1 |